## Enthalpies of isomers, computed (gas phase, 298.15 K)

### C8H13NO2 (±0.5 kcal/mol)

isomer: ΔH relative to the lowest isomer listed (kcal/mol)
- C=CCCC(=O)/N=C/CCO: 19.3
- NC[C@H]1C[C@@H](C2CC2)C(=O)O1: 7.7
- CC(=O)O/C=C\[C@H]1C[C@@H]1CN: 22.5
- C1C[C@H]2CO[C@@H]3NCO[C@]23C1: 8.1
- C=C[C@@H]1CC[C@@H]([N+](=O)[O-])CC1: 59.2
- C=C(C)C[C@H](C=O)NC(C)=O: 0.0

### C7H14N2O2 (±0.2 kcal/mol)

- CN(C)/C=C/C(=O)OCCN: 0.0
- CN(C)/C=C\C(=O)OCCN: 5.9

### C7H11NO4 (±0.2 kcal/mol)

- CC(=O)N/C=C(\O)CCC(=O)O: 0.0
- CC(=O)N/C=C(/O)CCC(=O)O: 2.9

### C19H27NO2 (±0.3 kcal/mol)

- C[C@H](O)[C@]12CCCC[C@H]1[C@@H](CC(=O)c1cccnc1)CCC2: 0.0
- C[C@H](O)[C@]12CCCC[C@@H]1[C@@H](CC(=O)c1cccnc1)CCC2: 1.8
- C[C@H](O)[C@]12CCCC[C@H]1[C@H](CC(=O)c1cccnc1)CCC2: 5.3
- C[C@H](O)[C@]12CCCC[C@@H]1[C@H](CC(=O)c1cccnc1)CCC2: 5.2

### C10H15N3O2S (±0.3 kcal/mol)

- C[S@](=O)[C@H](N)C(=O)NCc1ccc(N)cc1: 2.9
- C[S@](=O)[C@@H](N)C(=O)NCc1ccc(N)cc1: 0.0

### C14H20F3N (±0.8 kcal/mol)

- CC(C)(C)C[C@H](CN)c1ccc(C(F)(F)F)cc1: 0.0
- Cc1ccc(C(F)(F)F)c([C@H](C)CN(C)C)c1C: 15.4

### C3H3F3S (±0.3 kcal/mol)

- CC(=S)C(F)(F)F: 1.8
- FC(F)(F)[C@H]1CS1: 0.0

### C11H9ClO2 (±0.2 kcal/mol)

- C=C/C=C(/Cl)C(=O)Oc1ccccc1: 2.5
- C=C/C=C(\Cl)C(=O)Oc1ccccc1: 0.0